# Dissociation curves, computed (isolated molecules, molecules kept rigid in the shapes that they have in contact, zero with the same shapes far apart, from a machine-learned potential, ±0.004 eV)

## C[C@@H](F)CC=O and chloromethane (CCl), H···Cl

distance (Å)	interaction energy (eV)
2.47	-0.087
2.67	-0.146
2.87	-0.159
3.07	-0.151
3.27	-0.134
3.57	-0.106
3.87	-0.081
4.37	-0.052
4.87	-0.034
5.87	-0.016
6.87	-0.009
8.87	-0.003

## O=CCP and methanol (CO), O···H

distance (Å)	interaction energy (eV)
1.53	-0.119
1.73	-0.289
1.93	-0.327
2.13	-0.307
2.33	-0.268
2.63	-0.204
2.93	-0.150
3.43	-0.089
3.93	-0.053
4.93	-0.022
5.93	-0.011
7.93	-0.004

## NNCC(=O)O and fluoromethane (CF), H···F

distance (Å)	interaction energy (eV)
1.42	-0.043
1.62	-0.247
1.82	-0.288
2.02	-0.268
2.22	-0.229
2.52	-0.170
2.82	-0.124
3.32	-0.075
3.82	-0.048
4.82	-0.022
5.82	-0.011
7.82	-0.004

## CC=C=CCN and toluene (Cc1ccccc1), C···C

distance (Å)	interaction energy (eV)
3.31	-0.118
3.51	-0.203
3.71	-0.222
3.91	-0.211
4.11	-0.187
4.41	-0.146
4.71	-0.110
5.21	-0.067
5.71	-0.041
6.71	-0.017
7.71	-0.008
9.71	-0.002